Computed bond strengths (isolated molecules, 298.15 K, ±0.5 kcal/mol):

CN(C)c1cccc(NCO)c1:

| bond | radicals formed | bond dissociation enthalpy (kcal/mol) |
| --- | --- | --- |
| C-N | [CH3] (methyl radical) + C[N]c1cccc(NCO)c1 | 69.8 |
| C-N | CN(C)c1cccc([NH])c1 + [CH2]O | 74.9 |
| N-H | CN(C)c1cccc([N]CO)c1 + [H] (hydrogen atom) | 89.4 |
| C-O | [CH2]Nc1cccc(N(C)C)c1 + [OH] (hydroxyl radical) | 90.1 |
| C-H | [CH2]N(C)c1cccc(NCO)c1 + [H] (hydrogen atom) | 90.1 |
| C-H | CN(C)c1cccc(N[CH]O)c1 + [H] (hydrogen atom) | 94.4 |
| C-N | C[N]C + OCNc1c[c]ccc1 | 94.6 |
| C-N | CN(C)c1c[c]ccc1 + [NH]CO | 101.0 |
| O-H | CN(C)c1cccc(NC[O])c1 + [H] (hydrogen atom) | 106.6 |
| C-H | CN(C)c1[c]c(NCO)ccc1 + [H] (hydrogen atom) | 110.5 |
| C-H | CN(C)c1c[c]cc(NCO)c1 + [H] (hydrogen atom) | 112.2 |
| C-H | CN(C)c1[c]ccc(NCO)c1 + [H] (hydrogen atom) | 112.3 |
| C-H | CN(C)c1cc[c]c(NCO)c1 + [H] (hydrogen atom) | 113.0 |

CN(C)c1cccc(NCS(C)(=O)=O)c1:

| bond | radicals formed | bond dissociation enthalpy (kcal/mol) |
| --- | --- | --- |
| C-S | [CH2]Nc1cccc(N(C)C)c1 + C[S](=O)=O | 64.3 |
| C-S | CN(C)c1cccc(NC[S](=O)=O)c1 + [CH3] (methyl radical) | 68.4 |
| C-N | [CH3] (methyl radical) + C[N]c1cccc(NCS(C)(=O)=O)c1 | 70.9 |
| C-N | CN(C)c1cccc([NH])c1 + [CH2]S(C)(=O)=O | 77.3 |
| C-H | CN(C)c1cccc(N[CH]S(C)(=O)=O)c1 + [H] (hydrogen atom) | 87.9 |
| N-H | CN(C)c1cccc([N]CS(C)(=O)=O)c1 + [H] (hydrogen atom) | 88.8 |
| C-H | [CH2]N(C)c1cccc(NCS(C)(=O)=O)c1 + [H] (hydrogen atom) | 90.5 |
| C-N | C[N]C + CS(=O)(=O)CNc1c[c]ccc1 | 95.5 |
| C-N | CN(C)c1c[c]ccc1 + CS(=O)(=O)C[NH] | 102.5 |
| C-H | [CH2]S(=O)(=O)CNc1cccc(N(C)C)c1 + [H] (hydrogen atom) | 104.2 |
| C-H | CN(C)c1[c]c(NCS(C)(=O)=O)ccc1 + [H] (hydrogen atom) | 111.2 |
| C-H | CN(C)c1c[c]cc(NCS(C)(=O)=O)c1 + [H] (hydrogen atom) | 112.3 |
| C-H | CN(C)c1[c]ccc(NCS(C)(=O)=O)c1 + [H] (hydrogen atom) | 112.3 |
| C-H | CN(C)c1cc[c]c(NCS(C)(=O)=O)c1 + [H] (hydrogen atom) | 113.4 |

CNc1cccc(-c2ccccc2)c1:

| bond | radicals formed | bond dissociation enthalpy (kcal/mol) |
| --- | --- | --- |
| C-N | [CH3] (methyl radical) + [NH]c1cccc(-c2ccccc2)c1 | 72.3 |
| N-H | C[N]c1cccc(-c2ccccc2)c1 + [H] (hydrogen atom) | 88.5 |
| C-H | [CH2]Nc1cccc(-c2ccccc2)c1 + [H] (hydrogen atom) | 91.4 |
| C-N | C[NH] + [c]1cccc(-c2ccccc2)c1 | 100.6 |
| C-H | CNc1c[c]cc(-c2ccccc2)c1 + [H] (hydrogen atom) | 112.3 |
| C-H | CNc1cccc(-c2c[c]ccc2)c1 + [H] (hydrogen atom) | 112.5 |
| C-H | CNc1cccc(-c2[c]cccc2)c1 + [H] (hydrogen atom) | 112.5 |
| C-H | CNc1[c]c(-c2ccccc2)ccc1 + [H] (hydrogen atom) | 112.6 |
| C-H | CNc1cccc(-c2cc[c]cc2)c1 + [H] (hydrogen atom) | 112.9 |
| C-H | CNc1[c]ccc(-c2ccccc2)c1 + [H] (hydrogen atom) | 113.0 |
| C-H | CNc1cc[c]c(-c2ccccc2)c1 + [H] (hydrogen atom) | 113.6 |
| C-C | CNc1c[c]ccc1 + [c]1ccccc1 (phenyl radical) | 117.7 |

CNc1cccc(Br)c1:

| bond | radicals formed | bond dissociation enthalpy (kcal/mol) |
| --- | --- | --- |
| C-N | [CH3] (methyl radical) + [NH]c1cccc(Br)c1 | 73.2 |
| C-Br | CNc1c[c]ccc1 + [Br] (bromine atom) | 82.3 |
| N-H | C[N]c1cccc(Br)c1 + [H] (hydrogen atom) | 89.2 |
| C-H | [CH2]Nc1cccc(Br)c1 + [H] (hydrogen atom) | 91.8 |
| C-N | C[NH] + Brc1c[c]ccc1 | 101.1 |
| C-H | CNc1c[c]cc(Br)c1 + [H] (hydrogen atom) | 112.5 |
| C-H | CNc1[c]ccc(Br)c1 + [H] (hydrogen atom) | 113.4 |
| C-H | CNc1[c]c(Br)ccc1 + [H] (hydrogen atom) | 114.0 |
| C-H | CNc1cc[c]c(Br)c1 + [H] (hydrogen atom) | 115.1 |

CNc1cccc(C#N)c1:

| bond | radicals formed | bond dissociation enthalpy (kcal/mol) |
| --- | --- | --- |
| C-N | [CH3] (methyl radical) + N#Cc1cccc([NH])c1 | 74.4 |
| N-H | C[N]c1cccc(C#N)c1 + [H] (hydrogen atom) | 90.2 |
| C-H | [CH2]Nc1cccc(C#N)c1 + [H] (hydrogen atom) | 92.0 |
| C-N | C[NH] + N#Cc1c[c]ccc1 | 102.1 |
| C-H | CNc1c[c]cc(C#N)c1 + [H] (hydrogen atom) | 113.1 |
| C-H | CNc1[c]ccc(C#N)c1 + [H] (hydrogen atom) | 113.2 |
| C-H | CNc1[c]c(C#N)ccc1 + [H] (hydrogen atom) | 114.6 |
| C-H | CNc1cc[c]c(C#N)c1 + [H] (hydrogen atom) | 115.6 |
| C-C | CNc1c[c]ccc1 + [C]#N | 134.3 |

CNc1cccc(C(=O)OC)c1:

| bond | radicals formed | bond dissociation enthalpy (kcal/mol) |
| --- | --- | --- |
| C-N | [CH3] (methyl radical) + COC(=O)c1cccc([NH])c1 | 73.1 |
| C-O | CNc1cccc(C([O])=O)c1 + [CH3] (methyl radical) | 87.0 |
| N-H | C[N]c1cccc(C(=O)OC)c1 + [H] (hydrogen atom) | 89.2 |
| C-H | [CH2]Nc1cccc(C(=O)OC)c1 + [H] (hydrogen atom) | 91.5 |
| C-H | [CH2]OC(=O)c1cccc(NC)c1 + [H] (hydrogen atom) | 98.9 |
| C-O | CNc1cccc([C]=O)c1 + C[O] (methoxy radical) | 100.2 |
| C-N | C[NH] + COC(=O)c1c[c]ccc1 | 101.2 |
| C-C | CNc1c[c]ccc1 + CO[C]=O | 107.8 |
| C-H | CNc1c[c]cc(C(=O)OC)c1 + [H] (hydrogen atom) | 112.6 |
| C-H | CNc1[c]ccc(C(=O)OC)c1 + [H] (hydrogen atom) | 112.9 |
| C-H | CNc1[c]c(C(=O)OC)ccc1 + [H] (hydrogen atom) | 113.9 |
| C-H | CNc1cc[c]c(C(=O)OC)c1 + [H] (hydrogen atom) | 114.7 |

CNc1cccc(C(C)=O)c1:

| bond | radicals formed | bond dissociation enthalpy (kcal/mol) |
| --- | --- | --- |
| C-N | [CH3] (methyl radical) + CC(=O)c1cccc([NH])c1 | 73.0 |
| C-C | CNc1cccc([C]=O)c1 + [CH3] (methyl radical) | 84.8 |
| N-H | C[N]c1cccc(C(C)=O)c1 + [H] (hydrogen atom) | 89.1 |
| C-H | [CH2]Nc1cccc(C(C)=O)c1 + [H] (hydrogen atom) | 91.6 |
| C-H | [CH2]C(=O)c1cccc(NC)c1 + [H] (hydrogen atom) | 96.6 |
| C-C | CNc1c[c]ccc1 + C[C]=O (acetyl radical) | 98.2 |
| C-N | C[NH] + CC(=O)c1c[c]ccc1 | 101.3 |
| C-H | CNc1[c]c(C(C)=O)ccc1 + [H] (hydrogen atom) | 112.5 |
| C-H | CNc1c[c]cc(C(C)=O)c1 + [H] (hydrogen atom) | 112.6 |
| C-H | CNc1cc[c]c(C(C)=O)c1 + [H] (hydrogen atom) | 112.9 |
| C-H | CNc1[c]ccc(C(C)=O)c1 + [H] (hydrogen atom) | 113.0 |

CNc1cccc(C(C)C)c1:

| bond | radicals formed | bond dissociation enthalpy (kcal/mol) |
| --- | --- | --- |
| C-N | [CH3] (methyl radical) + CC(C)c1cccc([NH])c1 | 71.8 |
| C-C | C[CH]c1cccc(NC)c1 + [CH3] (methyl radical) | 76.4 |
| C-H | CNc1cccc([C](C)C)c1 + [H] (hydrogen atom) | 86.9 |
| N-H | C[N]c1cccc(C(C)C)c1 + [H] (hydrogen atom) | 88.2 |
| C-H | [CH2]Nc1cccc(C(C)C)c1 + [H] (hydrogen atom) | 91.4 |
| C-N | C[NH] + CC(C)c1c[c]ccc1 | 100.2 |
| C-C | CNc1c[c]ccc1 + C[CH]C (isopropyl radical) | 100.3 |
| C-H | [CH2]C(C)c1cccc(NC)c1 + [H] (hydrogen atom) | 101.4 |
| C-H | CNc1[c]c(C(C)C)ccc1 + [H] (hydrogen atom) | 112.0 |
| C-H | CNc1c[c]cc(C(C)C)c1 + [H] (hydrogen atom) | 112.1 |
| C-H | CNc1[c]ccc(C(C)C)c1 + [H] (hydrogen atom) | 113.0 |
| C-H | CNc1cc[c]c(C(C)C)c1 + [H] (hydrogen atom) | 113.0 |